**Enthalpies of homolysis, calculated (gas phase, 298.15 K, machine-learned potential, ±0.03 eV)**

O=C(O)C1NC1Cc1ccccc1:

bond: radicals formed | enthalpy of homolysis (eV)
- C-H: O=C(O)C1NC1Cc1cc[c]cc1 + hydrogen atom ([H]) | 4.893
- C-H: O=C(O)C1NC1Cc1[c]cccc1 + hydrogen atom ([H]) | 4.891
- C-H: O=C(O)C1NC1Cc1c[c]ccc1 + hydrogen atom ([H]) | 4.878
- O-H: [O]C(=O)C1NC1Cc1ccccc1 + hydrogen atom ([H]) | 4.804
- C-O: O=[C]C1NC1Cc1ccccc1 + hydroxyl radical ([OH]) | 4.791
- C-H: O=C(O)[C]1NC1Cc1ccccc1 + hydrogen atom ([H]) | 4.509
- C-H: O=C(O)C1N[C]1Cc1ccccc1 + hydrogen atom ([H]) | 4.501
- C-C: [CH2]C1NC1C(=O)O + phenyl radical ([c]1ccccc1) | 4.379
- C-C: O=[C]O + [CH]1NC1Cc1ccccc1 | 4.361
- N-H: O=C(O)C1[N]C1Cc1ccccc1 + hydrogen atom ([H]) | 4.265
- C-H: O=C(O)C1NC1[CH]c1ccccc1 + hydrogen atom ([H]) | 3.825
- C-C: O=C(O)C1[CH]N1 + benzyl radical ([CH2]c1ccccc1) | 3.695

O=C(O)Nc1ncns1:

- C-N: [NH]C(=O)O + [c]1ncns1 | 5.040
- O-H: [O]C(=O)Nc1ncns1 + hydrogen atom ([H]) | 4.920
- C-H: O=C(O)Nc1n[c]ns1 + hydrogen atom ([H]) | 4.914
- C-O: O=[C]Nc1ncns1 + hydroxyl radical ([OH]) | 4.842
- N-H: O=C(O)[N]c1ncns1 + hydrogen atom ([H]) | 4.433
- C-N: O=[C]O + [NH]c1ncns1 | 3.971

CC1C(=O)NC(=O)C1c1ccc(N)cc1:

- N-H: CC1C(=O)[N]C(=O)C1c1ccc(N)cc1 + hydrogen atom ([H]) | 5.277
- C-H: CC1C(=O)NC(=O)C1c1c[c]c(N)cc1 + hydrogen atom ([H]) | 4.915
- C-H: CC1C(=O)NC(=O)C1c1[c]cc(N)cc1 + hydrogen atom ([H]) | 4.855
- C-N: CC1C(=O)NC(=O)C1c1cc[c]cc1 + amino radical ([NH2]) | 4.539
- C-H: [CH2]C1C(=O)NC(=O)C1c1ccc(N)cc1 + hydrogen atom ([H]) | 4.440
- C-C: CC1[CH]C(=O)NC1=O + Nc1cc[c]cc1 | 4.257
- N-H: CC1C(=O)NC(=O)C1c1ccc([NH])cc1 + hydrogen atom ([H]) | 3.956
- C-H: C[C]1C(=O)NC(=O)C1c1ccc(N)cc1 + hydrogen atom ([H]) | 3.899
- C-C: methyl radical ([CH3]) + Nc1ccc(C2[CH]C(=O)NC2=O)cc1 | 3.690
- C-H: CC1[C](c2ccc(N)cc2)C(=O)NC1=O + hydrogen atom ([H]) | 3.444

COC(=O)c1ccc2ccc(C(C)(C)C)nc2c1:

- C-H: COC(=O)c1[c]c2nc(C(C)(C)C)ccc2cc1 + hydrogen atom ([H]) | 5.020
- C-H: COC(=O)c1[c]cc2ccc(C(C)(C)C)nc2c1 + hydrogen atom ([H]) | 4.962
- C-H: COC(=O)c1c[c]c2ccc(C(C)(C)C)nc2c1 + hydrogen atom ([H]) | 4.900
- C-H: COC(=O)c1ccc2[c]cc(C(C)(C)C)nc2c1 + hydrogen atom ([H]) | 4.866
- C-H: COC(=O)c1ccc2c[c]c(C(C)(C)C)nc2c1 + hydrogen atom ([H]) | 4.841
- C-C: CO[C]=O + CC(C)(C)c1ccc2cc[c]cc2n1 | 4.671
- C-H: [CH2]C(C)(C)c1ccc2ccc(C(=O)OC)cc2n1 + hydrogen atom ([H]) | 4.420
- C-O: methoxy radical (C[O]) + CC(C)(C)c1ccc2ccc([C]=O)cc2n1 | 4.355
- C-H: [CH2]OC(=O)c1ccc2ccc(C(C)(C)C)nc2c1 + hydrogen atom ([H]) | 4.303
- C-C: COC(=O)c1ccc2cc[c]nc2c1 + tert-butyl radical (C[C](C)C) | 4.126
- C-O: methyl radical ([CH3]) + CC(C)(C)c1ccc2ccc(C([O])=O)cc2n1 | 3.801
- C-C: COC(=O)c1ccc2ccc([C](C)C)nc2c1 + methyl radical ([CH3]) | 3.279

C#Cc1ccc(NCc2ccc3ncncc3n2)cc1:

- C-C: [C]#C + [c]1ccc(NCc2ccc3ncncc3n2)cc1 | 6.141
- C-H: [C]#Cc1ccc(NCc2ccc3ncncc3n2)cc1 + hydrogen atom ([H]) | 5.428
- C-H: C#Cc1ccc(NCc2c[c]c3ncncc3n2)cc1 + hydrogen atom ([H]) | 4.982
- C-H: C#Cc1[c]cc(NCc2ccc3ncncc3n2)cc1 + hydrogen atom ([H]) | 4.928
- C-H: C#Cc1ccc(NCc2[c]cc3ncncc3n2)cc1 + hydrogen atom ([H]) | 4.901
- C-H: C#Cc1c[c]c(NCc2ccc3ncncc3n2)cc1 + hydrogen atom ([H]) | 4.892
- C-H: C#Cc1ccc(NCc2ccc3n[c]ncc3n2)cc1 + hydrogen atom ([H]) | 4.748
- C-H: C#Cc1ccc(NCc2ccc3ncn[c]c3n2)cc1 + hydrogen atom ([H]) | 4.641
- C-N: C#Cc1cc[c]cc1 + [NH]Cc1ccc2ncncc2n1 | 4.435
- C-C: C#Cc1ccc(N[CH2])cc1 + [c]1ccc2ncncc2n1 | 3.975
- N-H: C#Cc1ccc([N]Cc2ccc3ncncc3n2)cc1 + hydrogen atom ([H]) | 3.859
- C-H: C#Cc1ccc(N[CH]c2ccc3ncncc3n2)cc1 + hydrogen atom ([H]) | 3.211
- C-N: C#Cc1ccc([NH])cc1 + [CH2]c1ccc2ncncc2n1 | 2.706

CC(=O)NN1CCN(N(C)C)CC1:

- C-H: [CH2]C(=O)NN1CCN(N(C)C)CC1 + hydrogen atom ([H]) | 4.262
- C-H: CC(=O)NN1[CH]CN(N(C)C)CC1 + hydrogen atom ([H]) | 4.127
- C-H: CC(=O)NN1C[CH]N(N(C)C)CC1 + hydrogen atom ([H]) | 4.039
- C-H: [CH2]N(C)N1CCN(NC(C)=O)CC1 + hydrogen atom ([H]) | 4.029
- C-C: methyl radical ([CH3]) + CN(C)N1CCN(N[C]=O)CC1 | 3.811
- N-H: CC(=O)[N]N1CCN(N(C)C)CC1 + hydrogen atom ([H]) | 3.665
- C-N: acetyl radical (C[C]=O) + CN(C)N1CCN([NH])CC1 | 3.308
- N-N: CC([NH])=O + CN(C)N1CC[N]CC1 | 3.157
- C-N: C[N]N1CCN(NC(C)=O)CC1 + methyl radical ([CH3]) | 2.796
- N-N: CC(=O)NN1CC[N]CC1 + C[N]C | 2.541

O=C=CCc1ccncc1:

- C-H: O=C=CCc1[c]cncc1 + hydrogen atom ([H]) | 4.908
- C-H: O=C=CCc1c[c]ncc1 + hydrogen atom ([H]) | 4.651
- C-H: O=C=[C]Cc1ccncc1 + hydrogen atom ([H]) | 4.420
- C-C: [CH2]C=C=O + [c]1ccncc1 | 3.933
- C-C: [CH]=C=O + [CH2]c1ccncc1 | 3.481
- C-H: O=C=C[CH]c1ccncc1 + hydrogen atom ([H]) | 3.445

CC(=O)OCNS(=O)(=O)c1cccc(C)c1:

- C-H: CC(=O)OCNS(=O)(=O)c1[c]ccc(C)c1 + hydrogen atom ([H]) | 5.007
- C-H: CC(=O)OCNS(=O)(=O)c1[c]c(C)ccc1 + hydrogen atom ([H]) | 4.944
- C-H: CC(=O)OCNS(=O)(=O)c1c[c]cc(C)c1 + hydrogen atom ([H]) | 4.901
- C-H: CC(=O)OCNS(=O)(=O)c1cc[c]c(C)c1 + hydrogen atom ([H]) | 4.896
- N-H: CC(=O)OC[N]S(=O)(=O)c1cccc(C)c1 + hydrogen atom ([H]) | 4.661
- C-C: CC(=O)OCNS(=O)(=O)c1c[c]ccc1 + methyl radical ([CH3]) | 4.519
- C-O: acetyl radical (C[C]=O) + Cc1cccc(S(=O)(=O)NC[O])c1 | 4.450
- C-H: CC(=O)O[CH]NS(=O)(=O)c1cccc(C)c1 + hydrogen atom ([H]) | 4.413
- C-H: [CH2]C(=O)OCNS(=O)(=O)c1cccc(C)c1 + hydrogen atom ([H]) | 4.293
- C-C: methyl radical ([CH3]) + Cc1cccc(S(=O)(=O)NCO[C]=O)c1 | 4.184
- C-N: [CH2]OC(C)=O + Cc1cccc(S([NH])(=O)=O)c1 | 4.107
- C-H: [CH2]c1cccc(S(=O)(=O)NCOC(C)=O)c1 + hydrogen atom ([H]) | 3.903
- C-O: CC([O])=O + [CH2]NS(=O)(=O)c1cccc(C)c1 | 3.899
- C-S: CC(=O)OCN[S](=O)=O + Cc1c[c]ccc1 | 3.789
- N-S: CC(=O)OC[NH] + Cc1cccc([S](=O)=O)c1 | 3.390